Computed reaction thermochemistry (gas phase, 298.15 K, ±0.4 to 1 kcal/mol)

reaction: type | ΔH (kcal/mol)
OCC#CCC(F)(F)F + C = C#CCO + CCC(F)(F)F: exchange of groups with methane | 3.2
OCC#CCC(F)(F)F = O=CC#CCC(F)(F)F + [H][H]: loss of hydrogen from the alcohol | 19.3
OCC#CCC(F)(F)F + ClCl = OC(Cl)C#CCC(F)(F)F + Cl: chlorination of a saturated carbon | -29.9
OCC#CCC(F)(F)F + ClCl = OCC#CC(Cl)C(F)(F)F + Cl: chlorination of a saturated carbon | -21.3
OCC#CCCc1ccccc1 + O[N+](=O)[O-] = O=[N+]([O-])c1ccc(CCC#CCO)cc1 + O: nitration of the aromatic ring with nitric acid | -30.2
OCC#CCCc1ccccc1 + C = CC#CCCc1ccccc1 + CO: exchange of groups with methane | 3.6
OCC#CCCc1ccccc1 + C = CCC#CCO + Cc1ccccc1: exchange of groups with methane | 3.9
OCC#CCCc1ccccc1 + [H][H] = OCC=CCCc1ccccc1: hydrogenation of the C#C bond to C=C | -41.0
OCC#CCc1ccc(C(F)(F)F)cc1 = O=CC#CCc1ccc(C(F)(F)F)cc1 + [H][H]: loss of hydrogen from the alcohol | 19.0
OCC#CCc1ccc(C(F)(F)F)cc1 + C = C#CCc1ccc(C(F)(F)F)cc1 + CCO: exchange of groups with methane | 4.4
OCC#CCc1ccc(C(F)(F)F)cc1 + [H][H] = OCC=CCc1ccc(C(F)(F)F)cc1: hydrogenation of the C#C bond to C=C | -41.5
OCC#CCc1ccc(C(F)(F)F)cc1 + O[N+](=O)[O-] = O=[N+]([O-])c1cc(C(F)(F)F)ccc1CC#CCO + O: nitration of the aromatic ring with nitric acid | -26.8
OCC#CCl + C = C#CCl + CCO: exchange of groups with methane | 3.9
OCC#CCl + ClCl = OC(Cl)C#CCl + Cl: chlorination of a saturated carbon | -30.1
OCC#CCl + [H][H] = OCC=CCl: hydrogenation of the C#C bond to C=C | -49.6
OCC#CCl = O=CC#CCl + [H][H]: loss of hydrogen from the alcohol | 18.9
OCCC#CCBr = C=CC#CCBr + O: loss of water | 8.4
OCCC#CCBr + C = CCC#CCBr + CO: exchange of groups with methane | 6.7
OCCC#CCBr + [H][H] = OCCC=CCBr: hydrogenation of the C#C bond to C=C | -41.5
OCCC#CCBr + ClCl = OCC(Cl)C#CCBr + Cl: chlorination of a saturated carbon | -26.9
OCCC#CCS + [H][H] = OCCC=CCS: hydrogenation of the C#C bond to C=C | -40.6
OCCC#CCS + C = CC#CCCO + CS: exchange of groups with methane | 1.1
OCCC#CCS + ClCl = OCC(Cl)C#CCS + Cl: chlorination of a saturated carbon | -27.4
OCCC#CCS + C = C#CCCO + CCS: exchange of groups with methane | 4.4
OCCCC#CC1CO1 + ClCl = OCCC(Cl)C#CC1CO1 + Cl: chlorination of a saturated carbon | -27.4
OCCCC#CC1CO1 + O = OCCCC#CC(O)CO: opening of the epoxide with water | -23.9
OCCCC#CC1CO1 + ClCl = OCC(Cl)CC#CC1CO1 + Cl: chlorination of a saturated carbon | -30.5
OCCCC#CC1CO1 + C = C#CC1CO1 + CCCCO: exchange of groups with methane | 8.2
C#CC#[N+][O-] + C = C#CC + C#[N+][O-]: exchange of groups with methane | 4.7
C#CC#[N+][O-] + C = C#C + CC#[N+][O-]: exchange of groups with methane | 5.0
C#CC#[N+][O-] + [H][H] = C=CC#[N+][O-]: hydrogenation of the C#C bond to C=C | -42.5